# Conformers (calculated, gas phase, atoms numbered as in the SMILES, hydrogens last, machine-learned potential, ±0.1 kcal/mol)

## C#C[C@@H](CO)Cc1ccco1

| conformer | shape | relative energy (kcal/mol) |
| --- | --- | --- |
| 1 | C2-C3-C4-O5 61°; C3-C4-O5-H16 -61°; C2-C3-C6-C7 174°; C3-C6-C7-C8 112° | 0.00 |
| 2 | C2-C3-C4-O5 60°; C3-C4-O5-H16 -60°; C2-C3-C6-C7 60°; C3-C6-C7-C8 -114° | 0.64 |
| 3 | C2-C3-C4-O5 70°; C3-C4-O5-H16 81°; C2-C3-C6-C7 -178°; C3-C6-C7-C8 -96° | 1.33 |
| 4 | C2-C3-C4-O5 -177°; C3-C4-O5-H16 72°; C2-C3-C6-C7 65°; C3-C6-C7-C8 -112° | 1.83 |
| 5 | C2-C3-C4-O5 -173°; C3-C4-O5-H16 -165°; C2-C3-C6-C7 -63°; C3-C6-C7-C8 88° | 2.02 |

## C#C[C@@H]1C[C@]2(Oc3nnno3)[C@@H]([N+](=O)[O-])[C@]2(OC)N1[Si](C)(C)C

| conformer | shape | relative energy (kcal/mol) |
| --- | --- | --- |
| 1 | C4-C5-O6-C7 -84°; C5-O6-C7-N8 9°; C5-C12-N13-O14 172°; C12-C16-O17-C18 140°; C16-N19-Si20-C21 -51° | 0.00 |
| 2 | C4-C5-O6-C7 -86°; C5-O6-C7-N8 -177°; C5-C12-N13-O14 167°; C12-C16-O17-C18 140°; C16-N19-Si20-C21 -173° | 2.32 |
| 3 | C4-C5-O6-C7 67°; C5-O6-C7-N8 -3°; C5-C12-N13-O14 -165°; C12-C16-O17-C18 172°; C16-N19-Si20-C21 -96° | 4.77 |

## NC(=O)[SiH2]OCO

| conformer | shape | relative energy (kcal/mol) |
| --- | --- | --- |
| 1 | H8-N1-C2-O3 -1°; N1-C2-Si4-O5 -139°; C2-Si4-O5-C6 -60°; Si4-O5-C6-O7 -6°; O5-C6-O7-H14 74°; hydrogen bond O7-H···O3 1.81 Å | 0.00 |
| 2 | H8-N1-C2-O3 -174°; N1-C2-Si4-O5 -144°; C2-Si4-O5-C6 -60°; Si4-O5-C6-O7 87°; O5-C6-O7-H14 -67°; hydrogen bond O7-H···O3 1.89 Å | 1.32 |
| 3 | H8-N1-C2-O3 176°; N1-C2-Si4-O5 -8°; C2-Si4-O5-C6 60°; Si4-O5-C6-O7 -90°; O5-C6-O7-H14 -67°; hydrogen bond N1-H···O7 2.06 Å | 2.04 |
| 4 | H8-N1-C2-O3 1°; N1-C2-Si4-O5 3°; C2-Si4-O5-C6 -161°; Si4-O5-C6-O7 -50°; O5-C6-O7-H14 -69° | 3.59 |
| 5 | H8-N1-C2-O3 -174°; N1-C2-Si4-O5 13°; C2-Si4-O5-C6 -83°; Si4-O5-C6-O7 59°; O5-C6-O7-H14 -95°; hydrogen bond N1-H···O7 2.25 Å | 3.81 |